# Electron affinities of radicals, computed (isolated molecules, 298.15 K, ±0.018 eV)

radical,anion,electron affinity (eV)
[O]B(O)C=CS,[O-]B(O)C=CS,3.151
OB(O)C=C[S],OB(O)C=C[S-],2.845
[O]B(O)C=Cc1ccccc1,[O-]B(O)C=Cc1ccccc1,3.244